Distorted molecules: calculated positions (Å) and forces (kJ/mol/Å, ±0.9); atoms in the order of the SMILES, hydrogens last

# C/N=C(/CB(O)O)C(=O)O

Energy above the relaxed shape: 104.1 kJ/mol

18
positions, forces
C -1.137 2.239 -0.322 315.8 -104.0 122.5
N -0.401 1.066 0.356 -142.5 323.7 108.5
C -0.014 0.085 -0.276 -62.1 -279.9 -219.4
C 0.584 -1.184 0.364 134.4 343.0 -184.4
B 0.927 -1.013 1.824 163.2 -28.1 530.1
O 1.680 -2.032 2.458 -126.5 294.0 75.8
O 0.625 0.034 2.750 -65.1 -103.9 -413.4
C -0.271 -0.029 -1.788 196.0 149.2 -199.6
O 0.208 0.781 -2.612 -135.9 -192.9 205.2
O -0.917 -1.144 -2.180 21.6 36.2 75.0
H -0.399 3.050 -0.404 -32.1 -24.9 11.2
H -1.445 1.984 -1.282 -70.9 -38.4 -151.2
H -1.917 2.528 0.309 -108.7 31.3 87.6
H 1.526 -1.331 -0.206 -38.3 -34.7 33.8
H -0.041 -1.982 0.196 -139.4 -182.2 -52.5
H 1.832 -2.760 1.929 51.5 -207.6 -155.3
H 0.126 0.587 2.054 49.8 13.1 160.8
H -0.837 -1.170 -3.136 -11.0 6.3 -34.5

# C[Si](C)(C)[C@H]1O[C@@H]1c1cccs1

Energy above the relaxed shape: 95.3 kJ/mol

26
positions, forces
C 0.198 -0.793 2.670 7.8 3.4 4.0
Si 1.089 -1.207 1.085 1.0 -12.7 -26.7
C 2.747 -0.356 0.999 161.1 -76.2 -303.4
C 1.283 -3.052 0.910 -1.2 -0.5 0.6
C 0.036 -0.599 -0.346 2.6 0.2 0.0
O -1.368 -0.992 -0.288 -0.9 0.9 1.4
C -1.050 0.388 -0.171 -1.5 0.2 1.2
C -1.496 1.257 -1.274 -0.1 0.6 -1.2
C -1.652 2.615 -1.255 0.0 -0.6 -0.6
C -2.049 3.140 -2.516 0.1 -0.4 2.5
C -2.191 2.163 -3.458 0.1 -1.0 -2.5
S -1.851 0.607 -2.826 0.1 1.3 1.2
H 0.185 0.281 2.859 -1.0 -0.3 0.8
H -0.833 -1.147 2.632 0.5 -0.6 -2.2
H 0.686 -1.273 3.520 -1.4 1.0 -1.1
H 3.396 -0.689 1.810 16.6 -5.4 -23.6
H 2.641 0.727 1.080 14.5 0.5 -24.7
H 3.407 -0.639 -0.223 -199.0 87.8 372.3
H 1.859 -3.468 1.738 0.5 -0.3 -0.3
H 1.795 -3.311 -0.018 -0.1 1.7 1.4
H 0.307 -3.540 0.900 0.1 0.5 0.6
H 0.428 -0.650 -1.361 0.9 -0.4 0.9
H -1.207 0.806 0.818 0.0 -0.2 -1.4
H -1.485 3.214 -0.372 -0.2 0.4 0.6
H -2.229 4.186 -2.708 0.0 0.1 -0.3
H -2.497 2.271 -4.485 0.0 -0.2 0.4